Geometry of COC/C=N/OC(C)=O, C5H9NO3, calculated (isolated molecules, Å, at the energy minimum):

Rotational constants (GHz): 4.408, 0.634, 0.616

18
C5H9NO3
C 2.539 -1.628 -0.705
O 2.340 -0.745 -1.793
C 1.816 0.497 -1.379
C 0.367 0.380 -1.022
N 0.007 0.687 0.159
O -1.392 0.508 0.274
C -1.848 0.736 1.550
C -3.336 0.548 1.563
O -1.158 1.029 2.477
H 2.931 -2.552 -1.119
H 3.259 -1.212 0.004
H 1.607 -1.836 -0.175
H 2.364 0.900 -0.523
H 1.931 1.174 -2.225
H -0.339 0.013 -1.762
H -3.802 1.236 0.860
H -3.704 0.730 2.566
H -3.582 -0.465 1.250